Conformers (calculated, isolated molecules, atoms numbered as in the SMILES, hydrogens last, ±0.4 kJ/mol)

C[Si](C)(C)C/C(=N/O)S(C)(=O)=O

| conformer | shape | energy above the lowest (kJ/mol) |
| --- | --- | --- |
| 1 | C1-Si2-C5-C6 -65°; Si2-C5-C6-N7 -94°; C6-N7-O8-H24 -178°; C5-C6-S9-C10 129° | 0.0 |
| 2 | C1-Si2-C5-C6 79°; Si2-C5-C6-N7 99°; C6-N7-O8-H24 178°; C5-C6-S9-C10 -139° | 0.1 |
| 3 | C1-Si2-C5-C6 164°; Si2-C5-C6-N7 84°; C6-N7-O8-H24 -175°; C5-C6-S9-C10 129° | 2.9 |

NCc1cc(S)c2cc(F)ccc2c1O

| conformer | shape | energy above the lowest (kJ/mol) |
| --- | --- | --- |
| 1 | H16-N1-C2-C3 68°; N1-C2-C3-C4 -137°; C4-C5-S6-H21 118°; C13-C14-O15-H25 162°; hydrogen bond O15-H···N1 1.83 Å | 0.0 |
| 2 | H16-N1-C2-C3 68°; N1-C2-C3-C4 -139°; C4-C5-S6-H21 -117°; C13-C14-O15-H25 163°; hydrogen bond O15-H···N1 1.82 Å | 0.1 |
| 3 | H16-N1-C2-C3 62°; N1-C2-C3-C4 -98°; C4-C5-S6-H21 -120°; C13-C14-O15-H25 -172° | 29.7 |
| 4 | H16-N1-C2-C3 -61°; N1-C2-C3-C4 -107°; C4-C5-S6-H21 118°; C13-C14-O15-H25 -8° | 31.9 |

OC(F)(F)c1nnsn1

| conformer | shape | energy above the lowest (kJ/mol) |
| --- | --- | --- |
| 1 | H10-O1-C2-F3 -115°; O1-C2-C5-N6 176°; hydrogen bond O1-H···N9 2.14 Å | 0.0 |
| 2 | H10-O1-C2-F3 -62°; O1-C2-C5-N6 -62° | 1.5 |

C#CCC(=O)OC(C=C)C=C

| conformer | shape | energy above the lowest (kJ/mol) |
| --- | --- | --- |
| 1 | C2-C3-C4-O5 -123°; C3-C4-O6-C7 -177°; C4-O6-C7-C8 -154°; O6-C7-C8-C9 -3°; O6-C7-C10-C11 -119° | 0.0 |
| 2 | C2-C3-C4-O5 -7°; C3-C4-O6-C7 176°; C4-O6-C7-C8 -86°; O6-C7-C8-C9 117°; O6-C7-C10-C11 1° | 0.0 |
| 3 | C2-C3-C4-O5 9°; C3-C4-O6-C7 -175°; C4-O6-C7-C8 85°; O6-C7-C8-C9 -116°; O6-C7-C10-C11 -137° | 0.5 |
| 4 | C2-C3-C4-O5 -7°; C3-C4-O6-C7 176°; C4-O6-C7-C8 153°; O6-C7-C8-C9 -123°; O6-C7-C10-C11 114° | 0.7 |
| 5 | C2-C3-C4-O5 -132°; C3-C4-O6-C7 -180°; C4-O6-C7-C8 -81°; O6-C7-C8-C9 -111°; O6-C7-C10-C11 1° | 1.4 |